**Geometry and vibrations (calculated, isolated molecules, Å, at the energy minimum)**

**CC[C@H]1CO1, C4H8O**

Vibrational wavenumbers, cm⁻¹: 106, 218, 239, 402, 479, 754, 812, 862, 944, 970, 1042, 1075, 1133, 1162, 1176, 1200, 1291, 1303, 1348, 1417, 1461, 1482, 1508, 1516, 1537, 3038, 3042, 3083, 3109, 3116, 3122, 3127, 3204
Zero-point energy: 301 kJ/mol
Entropy at 298.15 K (vibrations below 60 cm^-1 counted as 60): 310.4 J/(mol K)
Rotational constants (GHz): 13.174, 3.319, 2.991

13
C4H8O
C 0.6718 -0.2345 0.4021
C 0.6179 -1.2495 1.4499
C -0.5686 0.8635 -1.4688
C -0.5213 0.5920 0.0289
H -1.4521 1.4402 -1.7364
H -1.4203 0.0610 0.3452
H -0.5922 -0.0740 -2.0219
H 1.6405 0.2036 0.1788
O 0.5947 -1.6248 0.0688
H -0.4845 1.5316 0.5850
H -0.3140 -1.4068 1.9790
H 1.5192 -1.5260 1.9812
H 0.3089 1.4237 -1.7917

**c1cc([C@@H]2[C@H]3[C@H](c4ccncc4)[C@@H]23)ccn1, C14H12N2**

Vibrational wavenumbers, cm⁻¹: 37, 38, 50, 115, 148, 173, 244, 258, 327, 353, 386, 386, 435, 535, 570, 578, 626, 674, 676, 695, 753, 757, 813, 821, 838, 871, 871, 882, 883, 910, 944, 980, 981, 1004, 1004, 1008, 1009, 1064, 1064, 1067, 1089, 1090, 1108, 1113, 1122, 1145, 1221, 1225, 1235, 1243, 1245, 1272, 1281, 1311, 1352, 1356, 1409, 1422, 1453, 1458, 1534, 1536, 1609, 1613, 1650, 1653, 3087, 3094, 3171, 3171, 3172, 3173, 3191, 3191, 3193, 3193, 3242, 3254
Zero-point energy: 590 kJ/mol
Entropy at 298.15 K (vibrations below 60 cm^-1 counted as 60): 460.1 J/(mol K)
Rotational constants (GHz): 2.147, 0.210, 0.194

28
C14H12N2
C -2.5674 2.3971 -2.2280
H -1.8240 1.4734 -0.4444
H -0.6600 -0.1259 2.2826
C -0.5085 1.2344 -3.5406
C 0.3701 0.1395 -1.4782
H -1.3774 2.2267 -5.2347
C 0.1227 -0.7721 2.6562
H 2.7597 -3.0209 4.1876
H 0.5074 1.3230 0.5379
H -3.4002 2.8728 -1.7260
C 2.0149 -2.3801 3.7338
C 1.1218 -1.2543 1.8113
C 1.1746 -0.9134 0.3687
N -2.4717 2.6217 -3.5417
C 0.1387 -1.1295 3.9969
C 2.0867 -2.0803 2.3789
H 2.8868 -2.4871 1.7755
H -1.1227 -0.9948 -0.0775
H 2.0088 -1.3568 -0.1705
H -0.6296 -0.7612 4.6644
C -1.4488 2.0400 -4.1709
N 1.0630 -1.9210 4.5488
H 0.2957 0.7913 -4.1123
C 0.7127 0.4480 -0.0534
C -0.1186 -0.7369 -0.3657
C -0.6151 1.0036 -2.1730
H 1.1606 -0.2467 -2.1182
C -1.6802 1.6097 -1.5077

**CC(=O)[C@H]1C[C@H](/C=N/O)[C@H](O)CC[C@@](CCO)(C(C)(C)C)C1, C17H31NO4**

Vibrational wavenumbers, cm⁻¹: 41, 54, 58, 82, 86, 103, 119, 128, 146, 160, 170, 180, 187, 194, 197, 252, 257, 262, 271, 279, 290, 313, 326, 333, 335, 345, 354, 370, 377, 380, 386, 411, 415, 425, 450, 477, 484, 494, 538, 554, 562, 594, 649, 676, 703, 730, 778, 796, 827, 837, 866, 883, 886, 930, 946, 948, 952, 960, 972, 981, 990, 997, 1010, 1022, 1032, 1042, 1051, 1065, 1070, 1085, 1099, 1111, 1134, 1151, 1153, 1190, 1203, 1218, 1233, 1234, 1244, 1252, 1260, 1267, 1269, 1275, 1291, 1302, 1319, 1326, 1340, 1356, 1364, 1368, 1379, 1382, 1390, 1401, 1403, 1408, 1413, 1423, 1428, 1433, 1454, 1456, 1475, 1476, 1486, 1487, 1491, 1494, 1498, 1506, 1509, 1518, 1523, 1529, 1532, 1538, 1700, 1757, 3000, 3002, 3010, 3029, 3032, 3036, 3040, 3043, 3047, 3051, 3052, 3056, 3060, 3071, 3095, 3097, 3100, 3105, 3107, 3110, 3115, 3120, 3120, 3125, 3126, 3130, 3140, 3157, 3766, 3845, 3853
Zero-point energy: 1239 kJ/mol
Entropy at 298.15 K (vibrations below 60 cm^-1 counted as 60): 666.0 J/(mol K)
Rotational constants (GHz): 0.387, 0.186, 0.160

53
C17H31NO4
H -1.2043 -0.5490 -1.8742
H 1.5328 2.0728 1.6217
H 1.1606 -4.8358 0.3598
H 2.2665 -2.9872 1.0629
C -3.3857 1.5960 -1.7887
C 2.2391 -0.4394 2.4724
H -1.1931 3.0768 -1.9129
O 1.0390 -4.0709 -0.2045
O -0.7196 1.5316 -3.1872
H -2.1191 1.6875 -0.1385
C 2.4439 1.6446 1.2040
H 2.6619 2.1466 0.2630
C -0.9111 2.0191 -1.8679
H 0.7273 0.0138 -2.0024
H -4.7068 2.7734 -4.1698
C -1.4556 -0.7821 0.2649
C 2.3428 0.1220 1.0449
C 1.1399 0.5852 -1.1732
C -0.1897 -0.1706 0.8933
H 2.0444 -1.5090 2.5017
C -2.5987 -0.6703 1.2671
C 3.6776 -0.3620 0.4635
H 3.2562 1.8732 1.8958
H 4.4963 0.0608 1.0471
H 2.1822 0.7440 -1.4486
H 3.8182 -0.0504 -0.5708
O -4.7928 2.3242 -3.3264
C -1.8928 -0.2404 -1.0912
H 3.7721 -1.4464 0.5045
C -2.3935 -1.2684 2.6397
N -3.4569 2.1715 -2.9216
C 1.2861 -1.7408 -0.4203
H -3.3625 -1.4908 3.0766
H -4.2863 1.2768 -1.2691
C 0.4347 1.9530 -1.1577
H 1.0757 2.6714 -1.6713
C 1.1326 -0.2970 0.1087
H -0.3794 0.8807 1.1246
H 3.1851 -0.2652 2.9872
H 2.1778 -1.8038 -1.0450
C 1.3009 -2.8986 0.5608
H 1.4642 0.0631 3.0506
C -2.0590 1.2920 -1.1576
H 0.4501 -1.9351 -1.0943
H -2.8481 -0.7112 -1.3262
H 0.5326 -2.7730 1.3313
O -3.6454 -0.1239 0.9866
H -1.5366 1.7295 -3.6587
H 0.3027 2.3393 -0.1484
H -1.8861 -0.5425 3.2764
H -1.7776 -2.1660 2.6027
H -1.2829 -1.8598 0.1586
H -0.0598 -0.6595 1.8559

**CC(=O)[C@H]1C[C@H](/C=N\O)[C@H](O)CC[C@](CCO)(C(C)(C)C)C1, C17H31NO4**

Vibrational wavenumbers, cm⁻¹: 39, 50, 55, 62, 72, 84, 92, 104, 120, 121, 149, 160, 192, 201, 230, 243, 251, 261, 264, 269, 282, 291, 304, 314, 344, 348, 350, 378, 387, 404, 409, 418, 431, 440, 452, 494, 510, 528, 560, 565, 568, 604, 612, 651, 679, 727, 767, 808, 839, 856, 868, 880, 889, 903, 915, 944, 945, 947, 950, 959, 976, 990, 1000, 1018, 1030, 1039, 1043, 1063, 1068, 1094, 1097, 1117, 1134, 1140, 1144, 1186, 1201, 1217, 1226, 1233, 1244, 1252, 1262, 1278, 1287, 1299, 1308, 1313, 1326, 1332, 1342, 1357, 1366, 1371, 1385, 1389, 1392, 1396, 1399, 1406, 1409, 1422, 1426, 1434, 1451, 1454, 1471, 1476, 1484, 1484, 1494, 1494, 1496, 1499, 1508, 1514, 1523, 1526, 1536, 1539, 1708, 1766, 2988, 3014, 3028, 3029, 3035, 3043, 3043, 3046, 3049, 3060, 3066, 3078, 3092, 3094, 3095, 3103, 3103, 3107, 3108, 3109, 3114, 3116, 3117, 3128, 3128, 3152, 3161, 3163, 3786, 3844, 3851
Zero-point energy: 1239 kJ/mol
Entropy at 298.15 K (vibrations below 60 cm^-1 counted as 60): 678.7 J/(mol K)
Rotational constants (GHz): 0.368, 0.224, 0.167

53
C17H31NO4
C 1.7496 0.9428 1.7068
C 1.4487 1.6044 0.3520
C 0.2015 -1.0147 -0.5924
H 2.6201 1.4792 2.1014
H 0.0432 2.5763 -2.8546
O 2.1646 -0.2345 4.4061
O 2.0779 2.3702 -2.5549
H -3.2705 1.4246 -2.6778
H 1.4525 -2.5579 1.4826
C -1.9573 -2.4493 2.3147
H 4.1786 -1.3704 2.1929
H 2.3724 -0.2088 5.3426
H -3.1877 -0.9087 -2.7172
H 0.9203 0.8618 3.4371
C 2.1799 -0.5467 1.6223
C -0.2585 0.3294 -1.2119
H -2.1438 -1.8718 -1.6797
H -0.1341 -1.8518 -1.2022
H -1.9625 2.4273 -2.0699
H 2.2030 1.2917 -0.3690
C -1.7982 0.2921 -1.5947
C 1.0482 -1.5772 1.7493
C 0.0297 1.4849 -0.2318
H -2.5515 -0.4169 0.3406
O 0.6450 1.1659 2.5663
H -0.1810 2.4241 -0.7449
C -2.1927 1.4578 -2.5115
H -1.7137 1.3937 -3.4882
H -2.3811 -3.4355 2.4775
C -0.1789 -1.2739 0.8690
H 1.6250 2.6694 0.5081
C -1.1389 -2.4403 1.0462
H -0.6477 -0.3978 1.3125
H 0.7426 -1.6293 2.7941
C 3.2785 -0.9157 2.5904
H 0.1583 -0.1358 -3.2834
H 0.9200 1.8007 -4.1726
O -1.2472 -3.3262 0.2254
H -2.7678 -1.7261 2.2059
C 0.5940 0.4893 -2.5043
C -2.7293 0.3793 -0.3775
H 2.2230 3.2498 -2.9064
H -0.6629 1.4569 0.6054
H -1.5210 -1.2008 -3.1857
H 2.6414 -0.6627 0.6413
H 1.2874 -1.0324 -0.6701
H -2.6517 1.3341 0.1399
N 3.3349 -0.8107 3.8607
C 0.8456 1.8783 -3.0840
H -3.7602 0.2762 -0.7203
H 1.5894 0.0764 -2.3279
H -1.3669 -2.1392 3.1751
C -2.1704 -1.0018 -2.3335

**O=C(O)CCC(=O)/C=C(\O)CO, C7H10O5**

Vibrational wavenumbers, cm⁻¹: 17, 43, 60, 100, 120, 138, 169, 222, 262, 302, 333, 347, 458, 507, 520, 526, 559, 597, 643, 658, 712, 806, 832, 906, 930, 934, 975, 992, 1006, 1072, 1117, 1145, 1166, 1214, 1217, 1228, 1266, 1324, 1361, 1386, 1403, 1425, 1439, 1454, 1462, 1477, 1491, 1658, 1698, 1816, 3038, 3052, 3071, 3102, 3104, 3131, 3229, 3236, 3773, 3843
Zero-point energy: 455 kJ/mol
Entropy at 298.15 K (vibrations below 60 cm^-1 counted as 60): 466.7 J/(mol K)
Rotational constants (GHz): 2.137, 0.398, 0.381

22
C7H10O5
C -1.2341 -0.0215 0.0883
H 0.6141 1.8366 0.7027
H -3.3766 -1.1932 -2.0732
C -3.3338 -0.8798 -1.0269
C 2.3445 0.6788 1.2730
C 0.8480 0.8957 1.2004
H -3.9342 -1.5858 -0.4544
C 0.1441 -0.2223 0.4674
C -1.9090 -0.9971 -0.5709
H 2.5879 -0.2901 1.7029
O -3.8959 0.3945 -0.8264
O 0.7461 -1.2769 0.2265
O -1.3749 -2.1672 -0.8906
H 0.4206 0.9504 2.2042
O 2.4405 1.2036 -1.0762
H -1.7387 0.8997 0.3282
H 2.8174 1.4395 1.8955
O 4.2379 0.3040 -0.0895
C 2.9718 0.7613 -0.0910
H -0.4450 -2.1418 -0.5479
H -3.4948 1.0027 -1.4501
H 4.5642 0.4088 -0.9918

**COc1ccc([C@H](N)C(=O)NCF)cc1, C10H13FN2O2**

Vibrational wavenumbers, cm⁻¹: 23, 35, 52, 77, 94, 106, 164, 187, 230, 248, 268, 294, 334, 351, 392, 422, 433, 503, 519, 558, 592, 638, 651, 669, 714, 740, 806, 827, 840, 861, 872, 938, 956, 984, 1018, 1030, 1081, 1097, 1125, 1134, 1152, 1183, 1188, 1197, 1213, 1232, 1270, 1295, 1321, 1333, 1336, 1348, 1384, 1438, 1456, 1480, 1507, 1508, 1518, 1551, 1557, 1630, 1655, 1665, 1774, 3023, 3042, 3092, 3099, 3160, 3172, 3186, 3191, 3208, 3222, 3501, 3588, 3601
Zero-point energy: 599 kJ/mol
Entropy at 298.15 K (vibrations below 60 cm^-1 counted as 60): 508.3 J/(mol K)
Rotational constants (GHz): 1.369, 0.255, 0.251

28
C10H13FN2O2
N 0.8905 -0.9490 2.5691
H 2.5258 3.2747 2.0122
H 0.8510 -1.7089 -1.3943
H 1.5536 1.1341 2.5415
C -0.0026 -1.1654 -1.0118
O -3.3099 0.0401 -2.0830
O 2.9808 0.1866 -0.0849
C -2.1803 0.2501 -0.0521
H -3.0390 0.8008 0.3041
H -3.2729 -1.5110 -3.4613
F 4.1391 2.1914 2.4662
C 1.2445 -0.9126 1.1512
C -1.0960 -0.9419 -1.8451
C -1.0840 0.0255 0.7625
H 0.1010 -1.5661 2.7070
C -3.3369 -0.4224 -3.4193
H 1.6599 -1.3223 3.1105
C 3.0215 2.3752 1.6586
H -4.2883 -0.0998 -3.8278
H 3.3689 2.4762 0.6357
N 2.1500 1.2682 1.7406
C 0.0191 -0.6926 0.2935
H -1.0792 -1.3257 -2.8530
H -2.5235 0.0114 -4.0029
C -2.1912 -0.2316 -1.3616
C 2.2341 0.2205 0.8704
H 1.7473 -1.8168 0.8012
H -1.0831 0.4112 1.7724